Geometry, computed (isolated molecules, Å, at the energy minimum)

**S=Cc1ccccc1, C7H6S**

14
C7H6S
C -1.5174 0.0788 1.7528
H 0.6843 -1.4952 1.5293
C 0.1446 0.8382 -1.5117
C -0.7449 0.8590 -0.4448
C -0.5546 0.0176 0.6559
H -2.3192 0.7997 1.5993
S -1.5021 -0.7921 3.1223
H 2.2782 -1.5386 -0.3732
C 1.2332 -0.0253 -1.4843
C 1.4302 -0.8688 -0.3905
H -1.5950 1.5290 -0.4583
H 1.9282 -0.0440 -2.3118
H -0.0101 1.4910 -2.3586
C 0.5446 -0.8492 0.6737

Rotational constants (GHz): 5.086, 1.029, 0.856

**S=Cc1ccco1, C5H4OS**

11
C5H4OS
H -0.8245 -0.0157 -1.8348
H -0.2435 -1.8077 2.0532
O 0.4658 -0.0856 1.1722
C 0.3035 0.5087 -0.0521
S 0.9487 2.6204 -1.6306
C -0.5281 -0.2544 -0.8290
H -1.5415 -2.1895 -0.3186
C -0.2659 -1.2182 1.1553
H 1.5855 2.0753 0.5889
C 0.9961 1.7419 -0.2619
C -0.8962 -1.3752 -0.0424

Rotational constants (GHz): 7.811, 1.309, 1.121

**C=C(C)/C=[N+](/C)[O-], C5H9NO**

16
C5H9NO
N 1.4054 0.0287 0.1338
H -3.1379 -0.4654 -0.1824
C -1.0099 -0.4482 0.0918
H -0.0672 -2.1628 0.8984
C -0.9898 -1.6910 0.6090
C -2.3011 0.2173 -0.3067
O 1.7782 -1.0709 0.6478
C 2.4972 0.9611 -0.1699
H -1.9234 -2.2225 0.7354
H 3.1714 0.4572 -0.8556
H 0.0475 1.3470 -0.5695
H 2.1105 1.8752 -0.6090
C 0.1630 0.3660 -0.1356
H -2.4893 1.1031 0.3016
H 3.0180 1.1679 0.7599
H -2.2728 0.5374 -1.3490

Rotational constants (GHz): 5.479, 1.730, 1.337

**C=C(C)/C=[N+](\C)[O-], C5H9NO**

16
C5H9NO
C -1.2064 0.9796 -0.4874
H -0.6333 1.8758 -0.3051
H -2.6268 -1.1792 -0.7210
H -2.0290 -1.8264 0.8102
H 0.2571 -1.1528 1.6709
C 0.3171 -0.4489 0.8526
H 1.8384 2.0117 -0.0262
C -1.7294 -1.4244 -0.1585
C -0.8584 -0.2113 0.0232
H -1.1907 -2.2143 -0.6819
C 1.8827 0.9824 -0.3713
H 1.2219 0.8375 -1.2185
H 2.9081 0.7257 -0.6109
O 2.4464 -0.1301 1.5661
N 1.5064 0.0980 0.7390
H -2.1041 1.0767 -1.0812

Rotational constants (GHz): 5.113, 1.714, 1.387

**CC(=O)/C=[N+](\C)[O-], C4H7NO2**

14
C4H7NO2
H 1.3595 0.5667 -1.0572
N 0.6380 -1.2518 -0.5609
H -1.3257 -1.8814 -0.1493
C -0.1836 2.3216 0.2423
H -0.2641 2.6574 -0.7915
C -0.3147 -2.1182 0.1627
H 0.8060 2.6042 0.6018
O -1.2388 0.3203 1.0008
H -0.9457 2.8017 0.8469
O 1.4884 -1.8496 -1.2677
H -0.2324 -1.9350 1.2281
C 0.6021 0.0664 -0.4745
C -0.3591 0.8256 0.3214
H -0.0301 -3.1279 -0.1031

Rotational constants (GHz): 5.566, 1.793, 1.379

**CC(=O)C/C=[N+](/C)[O-], C5H9NO2**

17
C5H9NO2
O 0.7691 -1.0003 0.8901
H 0.2973 2.1651 0.5889
C -1.1407 0.5540 -0.1398
H -2.5425 -1.4459 -1.4735
H -1.6796 -0.0770 0.5688
H 3.0002 0.2957 1.0114
C -0.7566 -0.2763 -1.3694
H -1.1625 -2.2402 -0.7197
C 0.0670 1.1170 0.5089
H 2.2260 1.7847 1.6281
C 2.1822 0.7006 1.5984
O 0.0569 0.1447 -2.1580
H -1.8011 1.3550 -0.4716
N 0.9358 0.2629 0.9709
C -1.4630 -1.5879 -1.5397
H -1.1996 -2.0340 -2.4932
H 2.2111 0.2819 2.5992

Rotational constants (GHz): 3.978, 1.319, 1.246